Isomers, computed (isolated molecules, 298.15 K)

C3H3BrClF3 (±0.4 kcal/mol):

isomer	ΔH relative to the lowest isomer listed (kcal/mol)
FC(F)(F)C[C@@H](Cl)Br	0.0
FC(F)(F)[C@@H](Cl)CBr	0.1

C5H9BrS (±0.17 kcal/mol):

isomer	ΔH relative to the lowest isomer listed (kcal/mol)
S[C@@H]1CCC[C@H]1Br	0.0
S[C@@H]1CCC[C@@H]1Br	0.5

C4H5ClN4O (±0.5 kcal/mol):

isomer	ΔH relative to the lowest isomer listed (kcal/mol)
O=C(CCl)Nc1ncn[nH]1	0.0
Nc1nnc(Cl)cc1NO	60.2

C10H11BN2O2 (±0.7 kcal/mol):

isomer	ΔH relative to the lowest isomer listed (kcal/mol)
Nc1ccc(-c2ccc(B(O)O)[nH]2)cc1	0.0
OB(O)c1cccc(Cc2ncc[nH]2)c1	5.2
CNc1cnc2ccc(B(O)O)cc2c1	8.9
C/N=C(\Cc1ccc(C#N)cc1)B(O)O	25.9
OB(O)C#C[C@@H]1CCCc2cnncc21	62.2